Calculated conformers of C=C[C@@H](OC(=O)CC(C)(C)C)[C@H]1CO1 (gas phase, atoms numbered as in the SMILES, hydrogens last, machine-learned potential, ±0.004 eV):

conformer: shape | relative energy (eV)
- 1: C1-C2-C3-O4 -1°; C2-C3-O4-C5 -112°; C3-O4-C5-O6 5°; O4-C5-C7-C8 96°; C5-C7-C8-C9 -176° | 0.000
- 2: C1-C2-C3-O4 116°; C2-C3-O4-C5 -90°; C3-O4-C5-O6 3°; O4-C5-C7-C8 98°; C5-C7-C8-C9 -56° | 0.001
- 3: C1-C2-C3-O4 4°; C2-C3-O4-C5 -151°; C3-O4-C5-O6 -2°; O4-C5-C7-C8 -96°; C5-C7-C8-C9 -63° | 0.013
- 4: C1-C2-C3-O4 -126°; C2-C3-O4-C5 -83°; C3-O4-C5-O6 1°; O4-C5-C7-C8 -105°; C5-C7-C8-C9 56° | 0.030
- 5: C1-C2-C3-O4 -130°; C2-C3-O4-C5 -84°; C3-O4-C5-O6 1°; O4-C5-C7-C8 171°; C5-C7-C8-C9 -59° | 0.049